# Enthalpies of homolysis, calculated (isolated molecules, 298.15 K, ±2 kJ/mol)

## CC(C)(C)CC1CCO1

bond  radicals formed                              enthalpy of homolysis (kJ/mol)
C-H   CC(C)(C)CC1[CH]CO1 + hydrogen atom ([H])     427
C-H   [CH2]C(C)(C)CC1CCO1 + hydrogen atom ([H])    426
C-H   CC(C)(C)[CH]C1CCO1 + hydrogen atom ([H])     416
C-H   CC(C)(C)CC1C[CH]O1 + hydrogen atom ([H])     398
C-H   CC(C)(C)C[C]1CCO1 + hydrogen atom ([H])      392
C-C   [CH2]C(C)(C)C + [CH]1CCO1                    367
C-C   methyl radical ([CH3]) + C[C](C)CC1CCO1      361
C-C   tert-butyl radical (C[C](C)C) + [CH2]C1CCO1  360

## N#Cc1c(Cl)c(C(F)(F)Cl)c2c(C=O)cnnc2c1Cl

bond  radicals formed                                                  enthalpy of homolysis (kJ/mol)
C-C   [C]#N + O=Cc1cnnc2c(Cl)[c]c(Cl)c(C(F)(F)Cl)c12                   546
C-H   N#Cc1c(Cl)c(C(F)(F)Cl)c2c(C=O)[c]nnc2c1Cl + hydrogen atom ([H])  471
C-F   N#Cc1c(Cl)c([C](F)Cl)c2c(C=O)cnnc2c1Cl + fluorine atom ([F])     439
C-Cl  N#Cc1[c]c2nncc(C=O)c2c(C(F)(F)Cl)c1Cl + chlorine atom ([Cl])     404
C-C   N#Cc1c(Cl)[c]c2c(C=O)cnnc2c1Cl + F[C](F)Cl                       384
C-Cl  N#Cc1[c]c(C(F)(F)Cl)c2c(C=O)cnnc2c1Cl + chlorine atom ([Cl])     382
C-C   N#Cc1c(Cl)c(C(F)(F)Cl)c2[c]cnnc2c1Cl + formyl radical ([CH]=O)   364
C-H   N#Cc1c(Cl)c(C(F)(F)Cl)c2c([C]=O)cnnc2c1Cl + hydrogen atom ([H])  345
C-Cl  N#Cc1c(Cl)c([C](F)F)c2c(C=O)cnnc2c1Cl + chlorine atom ([Cl])     300

## CS(=O)(=O)CO[SiH3]

bond  radicals formed                               enthalpy of homolysis (kJ/mol)
O-Si  CS(=O)(=O)C[O] + [SiH3]                       481
C-H   [CH2]S(=O)(=O)CO[SiH3] + hydrogen atom ([H])  439
C-O   [CH2]S(C)(=O)=O + [O][SiH3]                   409
C-H   CS(=O)(=O)[CH]O[SiH3] + hydrogen atom ([H])   399
Si-H  CS(=O)(=O)CO[SiH2] + hydrogen atom ([H])      389
C-S   methyl radical ([CH3]) + O=[S](=O)CO[SiH3]    301
C-S   C[S](=O)=O + [CH2]O[SiH3]                     285

## O=C1CCC(C(F)(F)F)CC1c1ccccc1

bond  radicals formed                                        enthalpy of homolysis (kJ/mol)
C-F   O=C1CCC([C](F)F)CC1c1ccccc1 + fluorine atom ([F])      535
C-H   O=C1CCC(C(F)(F)F)CC1c1cc[c]cc1 + hydrogen atom ([H])   473
C-H   O=C1CCC(C(F)(F)F)CC1c1c[c]ccc1 + hydrogen atom ([H])   472
C-H   O=C1CCC(C(F)(F)F)CC1c1[c]cccc1 + hydrogen atom ([H])   471
C-C   O=C1CC[CH]CC1c1ccccc1 + F[C](F)F                       418
C-H   O=C1C[CH]C(C(F)(F)F)CC1c1ccccc1 + hydrogen atom ([H])  417
C-H   O=C1CCC(C(F)(F)F)[CH]C1c1ccccc1 + hydrogen atom ([H])  415
C-H   O=C1CC[C](C(F)(F)F)CC1c1ccccc1 + hydrogen atom ([H])   415
C-C   O=C1[CH]CC(C(F)(F)F)CC1 + phenyl radical ([c]1ccccc1)  388
C-H   O=C1[CH]CC(C(F)(F)F)CC1c1ccccc1 + hydrogen atom ([H])  385
C-H   O=C1CCC(C(F)(F)F)C[C]1c1ccccc1 + hydrogen atom ([H])   359